Reaction enthalpies from bond strengths, computed (gas phase, 298.15 K, bond dissociation enthalpies in kcal/mol, machine-learned potential, ±0.5 kcal/mol)

C=C(COC=CBr)SC + methane, C -> C=C(CC)SC + OC=CBr; broken C-O in C=C(COC=CBr)SC 47.6, C-H in methane, C 104.7; formed C-C in C=C(CC)SC 76.5, O-H in OC=CBr 84.8; ΔH 152.3 - 161.3 = -9.0 kcal/mol